Reaction enthalpies from bond strengths, computed (gas phase, 298.15 K, bond dissociation enthalpies in kJ/mol, ±2 kJ/mol)

CCCC(=O)c1cccc(O)c1 + [H][H] → O + CCCC(=O)c1ccccc1: ΔH -63.9 kJ/mol
  broken: O-C in CCCC(=O)c1cccc(O)c1 468.5, H-H in [H][H] 435.4
  formed: O-H in O 496.4, C-H in CCCC(=O)c1ccccc1 471.4